Distorted molecules: calculated positions (bohr) and forces (hartree/bohr, ±0.00018); atoms in the order of the SMILES, hydrogens last

C=C(C)c1ccon1

Energy above the relaxed shape: 0.0295 hartree

atom x y z Fx Fy Fz
C1 -0.026 -2.760 -2.541 -0.0062 0.0302 0.0642
C2 0.527 -0.406 -1.589 0.0206 -0.0119 -0.0834
C3 1.825 1.618 -3.334 -0.0571 0.0190 0.0551
C4 -0.120 0.411 0.828 -0.0332 -0.0364 0.0881
C5 -1.269 -1.114 2.866 0.0005 0.0080 0.0104
C6 -1.447 0.436 4.906 0.0076 0.0215 -0.0647
O7 -0.704 2.849 4.233 0.0165 -0.0378 -0.0162
N8 0.289 2.614 1.763 0.0049 0.0553 -0.0033
H9 -0.893 -4.214 -1.339 0.0030 0.0086 -0.0068
H10 0.426 -3.259 -4.368 0.0100 -0.0076 -0.0366
H11 0.497 3.376 -3.303 0.0209 -0.0323 -0.0108
H12 3.444 2.330 -2.355 0.0166 -0.0008 -0.0009
H13 2.146 0.830 -5.119 0.0070 -0.0041 -0.0259
H14 -1.969 -3.013 2.918 0.0033 -0.0050 -0.0066
H15 -2.373 0.329 6.607 -0.0144 -0.0066 0.0375

C=C/C=C(\F)C(=O)c1ccco1

Energy above the relaxed shape: 0.0172 hartree

atom x y z Fx Fy Fz
C1 0.028 5.647 -6.278 -0.0111 -0.0289 0.0241
C2 0.532 4.577 -4.009 -0.0042 -0.0106 -0.0025
C3 -0.527 2.055 -3.232 0.0333 0.0631 -0.0138
C4 0.038 0.981 -1.068 0.0007 -0.0044 0.0231
F5 1.568 2.154 0.637 -0.0068 -0.0064 -0.0082
C6 -1.071 -1.492 -0.342 0.0424 0.0111 0.0397
O7 -2.380 -2.600 -1.788 -0.0265 -0.0196 -0.0219
C8 -0.295 -2.591 2.165 -0.0422 -0.0054 -0.0528
C9 1.038 -1.833 4.144 0.0243 -0.0074 0.0310
C10 0.924 -3.860 5.987 -0.0153 0.0237 -0.0332
C11 -0.681 -5.513 4.917 -0.0139 -0.0713 0.0206
O12 -1.431 -4.900 2.575 0.0102 0.0157 0.0103
H13 0.707 7.447 -6.756 0.0103 0.0193 -0.0058
H14 -1.237 4.717 -7.579 0.0000 -0.0005 -0.0028
H15 1.798 5.552 -2.694 -0.0066 -0.0058 -0.0037
H16 -1.689 1.156 -4.536 -0.0197 -0.0185 -0.0160
H17 2.117 -0.148 4.232 0.0045 0.0092 0.0027
H18 1.790 -3.960 7.752 0.0101 -0.0017 0.0225
H19 -1.332 -7.468 5.606 0.0106 0.0385 -0.0131

N#CCC#CCBr

Energy above the relaxed shape: 0.0207 hartree

atom x y z Fx Fy Fz
N1 5.878 -2.326 2.477 0.0742 -0.0873 0.0202
C2 4.563 -0.726 2.139 -0.0969 0.1103 -0.0321
C3 2.645 1.390 1.621 0.0027 -0.0550 0.0352
C4 0.381 0.466 0.350 0.0942 0.0339 0.0522
C5 -1.389 -0.230 -0.717 -0.1136 -0.0431 -0.0724
C6 -3.665 -1.104 -2.138 0.0175 0.0543 0.0400
Br7 -6.023 1.793 -2.727 0.0086 -0.0107 0.0032
H8 3.497 2.832 0.620 0.0198 0.0290 -0.0216
H9 2.147 2.079 3.487 -0.0015 0.0048 0.0014
H10 -3.263 -1.747 -3.919 0.0125 -0.0160 -0.0413
H11 -4.679 -2.417 -1.076 -0.0175 -0.0202 0.0151